Calculated geometry (gas phase, Å, at the energy minimum):

**C#CN1CCC(c2ccccc2)CC1, C13H15N**

29
C#CN1CCC(c2ccccc2)CC1 C13H15N
C -4.52 -1.88 -1.96
C -3.46 -1.47 -1.56
N -2.26 -1.02 -1.14
C -2.15 0.44 -1.07
C -0.71 0.84 -0.86
C -0.13 0.19 0.40
C 1.31 0.58 0.64
C 1.66 1.27 1.80
C 2.98 1.64 2.04
C 3.97 1.33 1.11
C 3.63 0.64 -0.05
C 2.31 0.27 -0.28
C -0.31 -1.33 0.30
C -1.76 -1.69 0.07
H -5.44 -2.25 -2.33
H -2.55 0.84 -2.00
H -2.77 0.82 -0.24
H -0.64 1.93 -0.77
H -0.12 0.55 -1.73
H -0.72 0.54 1.25
H 0.90 1.52 2.53
H 3.24 2.17 2.94
H 5.00 1.61 1.29
H 4.39 0.39 -0.78
H 2.06 -0.26 -1.19
H 0.29 -1.72 -0.52
H 0.05 -1.80 1.22
H -1.88 -2.76 -0.07
H -2.37 -1.40 0.94

Rotational constants (GHz): 2.503, 0.302, 0.300

**C1CC1C1CCN(C2CC2)CC1, C11H19N**

31
C1CC1C1CCN(C2CC2)CC1 C11H19N
C 0.17 -0.56 3.92
C 0.63 -1.91 3.41
C 0.86 -0.67 2.59
C 0.07 -0.47 1.32
C 0.68 -1.22 0.14
C -0.08 -0.94 -1.14
N -0.13 0.49 -1.42
C -0.76 0.74 -2.68
C -0.37 1.99 -3.41
C 0.09 0.64 -3.91
C -0.80 1.20 -0.34
C -0.06 1.01 0.97
H 0.72 -0.12 4.74
H -0.89 -0.35 3.91
H 1.47 -2.37 3.90
H -0.14 -2.59 3.07
H 1.88 -0.32 2.54
H -0.94 -0.87 1.49
H 0.70 -2.29 0.35
H 1.72 -0.89 0.01
H -1.10 -1.35 -1.05
H 0.40 -1.44 -1.99
H -1.80 0.42 -2.77
H -1.13 2.51 -3.97
H 0.37 2.61 -2.93
H 1.13 0.39 -3.75
H -0.36 0.25 -4.81
H -1.84 0.84 -0.23
H -0.85 2.25 -0.61
H -0.58 1.54 1.77
H 0.94 1.45 0.88

Rotational constants (GHz): 2.969, 0.425, 0.392

**C=CC1CCN(C(C)=O)CC1, C9H15NO**

26
C=CC1CCN(C(C)=O)CC1 C9H15NO
C 3.09 -2.35 -0.65
C 2.37 -1.23 -0.70
C 1.08 -1.01 0.01
C 1.18 0.15 1.00
C -0.16 0.44 1.67
N -1.19 0.67 0.67
C -1.67 1.93 0.49
C -2.66 2.14 -0.64
O -1.35 2.86 1.22
C -1.36 -0.43 -0.26
C -0.06 -0.74 -0.99
H 4.03 -2.44 -1.18
H 2.76 -3.20 -0.06
H 2.74 -0.39 -1.29
H 0.83 -1.92 0.57
H 1.93 -0.08 1.76
H 1.51 1.05 0.48
H -0.46 -0.42 2.28
H -0.11 1.31 2.30
H -2.19 1.96 -1.61
H -3.52 1.48 -0.55
H -2.99 3.17 -0.59
H -1.68 -1.31 0.30
H -2.15 -0.19 -0.97
H -0.19 -1.60 -1.64
H 0.21 0.12 -1.61

Rotational constants (GHz): 2.561, 0.604, 0.545